**Geometry of CSc1ccc2ccc(OC(C)=O)nc2c1, C12H11NO2S (calculated, gas phase, Å, at the energy minimum)**

27
CSc1ccc2ccc(OC(C)=O)nc2c1
C -0.2332 0.9793 1.5354
C 0.2012 1.0985 -2.1587
C 0.4744 -3.1858 -2.0422
H 0.4033 4.2901 1.1664
H 0.8654 -5.2043 -2.5515
C 0.1299 1.5417 -0.8191
H -0.7359 -4.6081 -3.0537
H -1.3784 0.9895 4.2096
N -0.3578 -0.7355 -0.1108
H -0.4431 -4.9759 -1.3610
S -0.1034 2.9161 3.5208
H 0.4206 1.8073 -2.9460
C 0.2488 3.2590 0.8782
O 1.5860 -2.7648 -2.1956
C 0.0171 -4.5925 -2.2685
H -0.4522 0.2116 2.2611
H 0.0440 -0.6162 -3.4443
C 0.3280 2.8903 -0.4349
C -0.4257 1.4365 4.4826
C -0.2821 -1.0816 -1.3569
C -0.0345 2.2949 1.8837
H 0.5456 3.6278 -1.1960
C -0.1539 0.5839 0.1804
H 0.3776 0.7130 4.3664
C -0.0061 -0.2223 -2.4414
O -0.5682 -2.4140 -1.6228
H -0.4676 1.7616 5.5189

Rotational constants (GHz): 1.103, 0.226, 0.195